Vibrations (calculated, gas phase, harmonic)

C#Cc1ccnc(C#C[C@@H]2C[C@@H]2NC)c1CCCc1cnn[nH]1, C18H19N5

Frequencies (harmonic, cm-1): 30, 44, 47, 57, 70, 86, 96, 108, 119, 137, 147, 168, 189, 205, 217, 246, 263, 296, 306, 328, 355, 375, 382, 432, 439, 450, 480, 490, 532, 558, 588, 618, 633, 636, 648, 659, 661, 690, 710, 768, 790, 799, 814, 825, 833, 857, 859, 864, 888, 929, 941, 969, 977, 985, 997, 1031, 1050, 1061, 1068, 1075, 1083, 1099, 1120, 1129, 1135, 1139, 1144, 1177, 1193, 1211, 1212, 1233, 1240, 1248, 1250, 1268, 1302, 1308, 1314, 1366, 1374, 1386, 1394, 1414, 1444, 1447, 1459, 1466, 1484, 1487, 1492, 1494, 1496, 1499, 1507, 1524, 1591, 1618, 1632, 2163, 2299, 3006, 3032, 3041, 3047, 3075, 3087, 3099, 3100, 3104, 3142, 3152, 3177, 3184, 3214, 3249, 3263, 3284, 3459, 3509
Zero-point energy: 214.4 kcal/mol
Entropy at 298.15 K (vibrations below 60 cm^-1 counted as 60): 628.9 J/(mol K)
Rotational constants (GHz): 0.443, 0.202, 0.196

C#Cc1ccnc(C#C[C@@H]2C[C@H]2NC)c1CCCc1cnn[nH]1, C18H19N5

Frequencies (harmonic, cm-1): 26, 34, 44, 45, 60, 63, 82, 84, 102, 125, 137, 147, 175, 181, 200, 223, 235, 269, 324, 326, 336, 367, 408, 418, 432, 453, 482, 498, 520, 547, 561, 593, 595, 634, 640, 648, 662, 677, 711, 725, 782, 794, 796, 806, 824, 839, 848, 856, 879, 911, 940, 954, 986, 988, 998, 1030, 1049, 1064, 1074, 1079, 1082, 1090, 1098, 1118, 1132, 1140, 1147, 1176, 1196, 1208, 1214, 1220, 1242, 1250, 1255, 1282, 1299, 1313, 1321, 1330, 1354, 1372, 1392, 1396, 1424, 1444, 1455, 1457, 1480, 1485, 1489, 1491, 1500, 1501, 1503, 1525, 1592, 1614, 1617, 2164, 2288, 2982, 3030, 3036, 3043, 3080, 3081, 3096, 3101, 3101, 3128, 3154, 3179, 3192, 3213, 3254, 3271, 3456, 3516, 3656
Zero-point energy: 213.7 kcal/mol
Entropy at 298.15 K (vibrations below 60 cm^-1 counted as 60): 648.1 J/(mol K)
Rotational constants (GHz): 0.399, 0.178, 0.136

COCCC(=O)OCC1CC1, C8H14O3

Frequencies (harmonic, cm-1): 17, 35, 71, 89, 93, 118, 208, 234, 251, 299, 317, 354, 375, 487, 537, 628, 698, 780, 811, 852, 862, 867, 936, 951, 998, 1036, 1040, 1047, 1059, 1084, 1103, 1137, 1174, 1186, 1200, 1204, 1218, 1228, 1243, 1273, 1287, 1318, 1376, 1404, 1426, 1444, 1468, 1477, 1481, 1498, 1500, 1510, 1522, 1526, 1790, 2993, 2999, 3041, 3053, 3068, 3075, 3132, 3137, 3142, 3147, 3157, 3174, 3235, 3252
Zero-point energy: 135.4 kcal/mol
Entropy at 298.15 K (vibrations below 60 cm^-1 counted as 60): 460.7 J/(mol K)
Rotational constants (GHz): 1.738, 0.626, 0.519